Isomers (calculated, gas phase, 298.15 K)

**C12H21FOS (±0.2 kcal/mol)**

isomer	relative enthalpy (kcal/mol)
F[C@H]1CO[C@H](CCCC2CCCC2)SC1	0.0
F[C@H]1CO[C@@H](CCCC2CCCC2)SC1	1.0

**C14H31BO3Si (±0.3 kcal/mol)**

isomer	relative enthalpy (kcal/mol)
CC[C@]1([Si](C)(C)CC(C)C)CC[C@H](O)[C@@H]1B(O)OC	0.0
CC[C@]1([Si](C)(C)CC(C)C)CC[C@@H](O)[C@@H]1B(O)OC	0.6
CC[C@]1([Si](C)(C)CC(C)C)CC[C@@H](O)[C@H]1B(O)OC	0.9
CC[C@]1([Si](C)(C)CC(C)C)CC[C@H](O)[C@H]1B(O)OC	2.4

**C5H8O4 (±0.19 kcal/mol)**

isomer	relative enthalpy (kcal/mol)
O=C(O)[C@H]1C[C@@H](O)CO1	0.0
O=C(O)[C@H]1C[C@H](O)CO1	1.1

**C8H10N4O (±0.6 kcal/mol)**

isomer	relative enthalpy (kcal/mol)
CC(C)(CC#N)c1cnc(O)nn1	0.0
CC(=O)Cc1c[nH]nc1N(C)C#N	5.8

**C13H16O (±0.6 kcal/mol)**

isomer	relative enthalpy (kcal/mol)
O=C[C@@H]1CC[C@@H](c2ccccc2)CC1	0.0
C=C(/C=C/CCO)Cc1ccccc1	25.1
OCC/C=C/C=C/Cc1ccccc1	26.2
CC(C)(C)C=C=COc1ccccc1	45.6
C(=C\[C@H]1C[C@H]1c1ccco1)/C1CCC1	65.9

**C5H9NO3S (±0.2 kcal/mol)**

isomer	relative enthalpy (kcal/mol)
O=C(CCCO)O/N=C\S	0.0
O=C(CCCO)O/N=C/S	2.4

**C9H11NO2 (±0.2 kcal/mol)**

isomer	relative enthalpy (kcal/mol)
CC(=O)O/C(=C\CC#N)C1CC1	0.0
CC(=O)O/C(=C/CC#N)C1CC1	1.3

**C17H18N4O3 (±0.3 kcal/mol)**

isomer	relative enthalpy (kcal/mol)
CCOc1cc(/N=C(/C=N/O)c2ccccc2)ncc1NC(C)=O	0.0
CCOc1cc(/N=C(\C=N/O)c2ccccc2)ncc1NC(C)=O	0.4
CCOc1cc(/N=C(/C=N\O)c2ccccc2)ncc1NC(C)=O	0.5
CCOc1cc(/N=C(\C=N\O)c2ccccc2)ncc1NC(C)=O	0.5